Calculated heats of reaction (isolated molecules, 298.15 K, machine-learned potential, ±0.6 kcal/mol)

reaction	type	reaction enthalpy (kcal/mol)	Gibbs energy of reaction (kcal/mol)
BCc1ccc(Cl)cc1 + hydrogen chloride (Cl) -> BCc1ccccc1 + chlorine (ClCl)	reverse of the chlorination of the aromatic ring	29.3	28.9
C=Cc1ccc(C)cc1N(C)C + methyl formate (COC=O) -> C=Cc1ccc(C(=O)OC)cc1N(C)C + methane (C)	reverse of the exchange of groups with methane	-10.5	-7.6
COC(=O)CCC(Cl)CSC -> COC(=O)CC=CCSC + hydrogen chloride (Cl)	reverse of the addition of hydrogen chloride to the C=C bond	16.5	5.1